# Reaction enthalpies from bond strengths, computed (gas phase, 298.15 K, bond dissociation enthalpies in kJ/mol, machine-learned potential, ±2 kJ/mol)

CN(C)N1CCN(Br)CC1 + Br → BrBr + CN(C)N1CCNCC1
Broken: Br-N in CN(C)N1CCN(Br)CC1 205.4, Br-H in Br 364.7
Formed: Br-Br in BrBr 192.5, N-H in CN(C)N1CCNCC1 399.7
ΔH = 570.1 - 592.2 = -22.1 kJ/mol

COC(Cc1ccc([N+](=O)[O-])cc1)OC + N → COC(Cc1ccc(N)cc1)OC + O=[NH+][O-]
Broken: C-N in COC(Cc1ccc([N+](=O)[O-])cc1)OC 311.3, N-H in N 448.6
Formed: C-N in COC(Cc1ccc(N)cc1)OC 434.6, N-H in O=[NH+][O-] 294.5
ΔH = 759.9 - 729.1 = 30.8 kJ/mol